Isomers, calculated (gas phase, 298.15 K)

C6H10O3 (±1.7 kJ/mol)

isomer                  ΔH relative to the lowest isomer listed (kJ/mol)
CC(=O)C[C@@H](C)C(=O)O  0.0
CC[C@@H](C=O)CC(=O)O    33.7
C[C@@H](C=O)CCC(=O)O    33.9
CC(=O)CC[C@@H](O)C=O    99.1
COC[C@@H](C=O)C(C)=O    164.9
COCCC(C=O)C=O           193.1

C12H10ClNO4 (±1.2 kJ/mol)

isomer                                        ΔH relative to the lowest isomer listed (kJ/mol)
CC(=O)O[C@@H]1C(=O)NC(=O)[C@H]1c1ccc(Cl)cc1   0.0
CC(=O)O[C@@H]1C(=O)NC(=O)[C@@H]1c1ccc(Cl)cc1  0.5

C17H28N2O2 (±1.3 kJ/mol)

isomer                                               ΔH relative to the lowest isomer listed (kJ/mol)
CCO[C@@]12CC[C@@H](/C=C/C3CCCC3)[C@@H]1N(/C=N/O)CC2  0.0
CCO[C@@]12CC[C@@H](/C=C\C3CCCC3)[C@@H]1N(/C=N\O)CC2  13.3
CCO[C@@]12CC[C@@H](/C=C/C3CCCC3)[C@H]1N(/C=N/O)CC2   51.3
CCO[C@@]12CC[C@@H](/C=C/C3CCCC3)[C@H]1N(/C=N\O)CC2   56.8

C10H15F3N2O6S (±1.3 kJ/mol)

isomer                                                                   ΔH relative to the lowest isomer listed (kJ/mol)
CNC(=O)[C@@]1(C)[C@@H]([N+](=O)[O-])[C@@H](OC(F)(F)F)C[C@@H]1S(C)(=O)=O  0.0
CNC(=O)[C@@]1(C)[C@@H]([N+](=O)[O-])[C@H](OC(F)(F)F)C[C@@H]1S(C)(=O)=O   3.7
CNC(=O)[C@@]1(C)[C@H]([N+](=O)[O-])[C@H](OC(F)(F)F)C[C@@H]1S(C)(=O)=O    10.9
CNC(=O)[C@@]1(C)[C@@H]([N+](=O)[O-])[C@@H](OC(F)(F)F)C[C@H]1S(C)(=O)=O   18.8

C8H13NO2S (±2 kJ/mol)

isomer                     ΔH relative to the lowest isomer listed (kJ/mol)
CC#CCC(=O)N(C)C[S@@](C)=O  0.0
CS/C=N/OC(=O)CC1CCC1       5.4
C#CCCN(C)C(=O)C[S@@](C)=O  11.9

C7H15N3O2 (±0.9 kJ/mol)

isomer                                  ΔH relative to the lowest isomer listed (kJ/mol)
N[C@@H]1OC[C@@H](NO)[C@H]2NCC[C@H]21    0.0
N[C@@H]1OC[C@@H](NO)[C@@H]2NCC[C@@H]21  6.8
N[C@@H]1OC[C@@H](NO)[C@@H]2NCC[C@H]21   10.0
N[C@@H]1OC[C@H](NO)[C@@H]2NCC[C@@H]21   10.4

C13H27N2O2PS2 (±1.3 kJ/mol)

isomer                                          ΔH relative to the lowest isomer listed (kJ/mol)
CS(=O)(=O)C[P@@](CS[C@H]1CCNC1)[C@@H]1CCCCCN1   0.0
CS(=O)(=O)C[P@@](CS[C@@H]1CCNC1)[C@@H]1CCCCCN1  8.1
CS(=O)(=O)C[P@@](CS[C@H]1CCNC1)[C@H]1CCCCCN1    9.8
CS(=O)(=O)C[P@@](CS[C@@H]1CCNC1)[C@H]1CCCCCN1   10.5

C9H12N2O2 (±2 kJ/mol)

isomer                          ΔH relative to the lowest isomer listed (kJ/mol)
CC(=O)Oc1cccc(N(C)C)n1          0.0
COC(=O)c1cccc(N(C)C)n1          23.1
CC(=O)Oc1cnccc1N(C)C            47.0
CC(=O)Oc1ccncc1N(C)C            51.2
CC(C)(C)c1cccc([N+](=O)[O-])n1  250.0
CC(C)(C)c1ccncc1[N+](=O)[O-]    288.4